Reaction thermochemistry (calculated, gas phase, 298.15 K, ±2 to 6 kJ/mol)

reaction: type | ΔH (kJ/mol)
CCOc1cc(Oc2nc(NC(C)=O)nnc2[N+](=O)[O-])c2ccccc2c1 + O = CCOc1cc(Oc2cnnc(NC(C)=O)n2)c2ccccc2c1 + O[N+](=O)[O-]: reverse of the nitration of the aromatic ring with nitric acid | 80
CCOc1cc(Oc2cnnc(NC(=O)CCl)n2)c2ccccc2c1 + Cl = CCOc1cc(Oc2cnnc(NC(C)=O)n2)c2ccccc2c1 + ClCl: reverse of the chlorination of a saturated carbon | 90
CC(=O)O + CCOc1cc(Oc2cnnc(N)n2)c2ccccc2c1 = CCOc1cc(Oc2cnnc(NC(C)=O)n2)c2ccccc2c1 + O: reverse of the hydrolysis of the C(=O)-N bond | 7
CC + CCOc1cc(Oc2cnnc(NC=O)n2)c2ccccc2c1 = CCOc1cc(Oc2cnnc(NC(C)=O)n2)c2ccccc2c1 + C: reverse of the exchange of groups with methane | -43
OC(Cl)c1nc2ccc(Cc3ccccc3)cc2[nH]1 + Cl = OCc1nc2ccc(Cc3ccccc3)cc2[nH]1 + ClCl: reverse of the chlorination of a saturated carbon | 139
O=Cc1nc2ccc(Cc3ccccc3)cc2[nH]1 + [H][H] = OCc1nc2ccc(Cc3ccccc3)cc2[nH]1: reverse of the loss of hydrogen from the alcohol | -64
Cc1ccc2nc(CO)[nH]c2c1 + Cc1ccccc1 = OCc1nc2ccc(Cc3ccccc3)cc2[nH]1 + C: reverse of the exchange of groups with methane | -12
OCc1nc2ccc(Cc3ccc(Cl)cc3)cc2[nH]1 + Cl = OCc1nc2ccc(Cc3ccccc3)cc2[nH]1 + ClCl: reverse of the chlorination of the aromatic ring | 123
CC(C)OC(=O)CN + 2 O = CC(C)OC(=O)C[N+](=O)[O-] + 3 [H][H]: reverse of the reduction of the nitro group with hydrogen | 455
CC + CCOC(=O)C[N+](=O)[O-] = CC(C)OC(=O)C[N+](=O)[O-] + C: reverse of the exchange of groups with methane | -29
CC(C)O + O=C(O)C[N+](=O)[O-] = CC(C)OC(=O)C[N+](=O)[O-] + O: reverse of the hydrolysis of the C(=O)-O bond | -25
CC(C)OC=O + CC[N+](=O)[O-] = CC(C)OC(=O)C[N+](=O)[O-] + C: reverse of the exchange of groups with methane | -14
O=C(O)c1ccnc(Cc2ccccc2)c1[N+](=O)[O-] + O = O=C(O)c1ccnc(Cc2ccccc2)c1 + O[N+](=O)[O-]: reverse of the nitration of the aromatic ring with nitric acid | 90
COC(=O)c1ccnc(Cc2ccccc2)c1 + O = O=C(O)c1ccnc(Cc2ccccc2)c1 + CO: reverse of the esterification with methanol | 22
O=C(O)c1ccnc(C(Cl)c2ccccc2)c1 + Cl = O=C(O)c1ccnc(Cc2ccccc2)c1 + ClCl: reverse of the chlorination of a saturated carbon | 115
O=C(O)c1ccnc(Cc2ccccc2Cl)c1 + Cl = O=C(O)c1ccnc(Cc2ccccc2)c1 + ClCl: reverse of the chlorination of the aromatic ring | 125
CO + NCCNCC(=O)O = COC(=O)CNCCN + O: reverse of the hydrolysis of the C(=O)-O bond | -16
CCN + CNCC(=O)OC = COC(=O)CNCCN + C: reverse of the exchange of groups with methane | -21
CNCCN + COC(C)=O = COC(=O)CNCCN + C: reverse of the exchange of groups with methane | -16
COC(=O)CNCC(N)Cl + Cl = COC(=O)CNCCN + ClCl: reverse of the chlorination of a saturated carbon | 152
CC(=O)ON=CC(C)Br = C=CC=NOC(C)=O + Br: reverse of the addition of hydrogen bromide to the C=C bond | 61
CC(=O)ON=CCCBr = C=CC=NOC(C)=O + Br: reverse of the addition of hydrogen bromide to the C=C bond | 57
CC(=O)ON=CC1CC=CCC1 = C=CC=NOC(C)=O + C=CC=C: reverse of the Diels-Alder reaction with 1,3-butadiene | 154
CC(=O)ON=CC(C)Cl = C=CC=NOC(C)=O + Cl: reverse of the addition of hydrogen chloride to the C=C bond | 51